# Geometry, computed (isolated molecules, Å, at the energy minimum)

43
C15H20ClN3O3S
H -5.182 -1.813 -2.350
C 1.017 -3.676 -0.421
O -0.053 -3.023 0.269
C 1.484 2.734 0.132
H 1.060 2.220 2.184
C -3.789 -0.098 1.674
H -0.362 0.820 0.731
H 0.465 3.084 -0.052
H 0.626 -4.431 -1.097
H 4.170 3.932 -1.306
H 0.123 1.093 -1.631
C -4.087 -0.553 0.402
C -3.144 -1.289 -0.319
C -1.882 -1.559 0.254
H 4.327 3.361 0.382
O -0.844 -2.401 -1.730
H 2.502 1.433 1.541
S 3.702 1.587 -1.145
H 2.083 3.617 0.350
H 1.627 -4.128 0.353
C 4.506 3.121 -0.663
H 1.538 0.289 -2.308
H -5.042 -0.345 -0.051
C 1.964 2.072 -1.155
C -0.885 -2.341 -0.520
N 1.151 -0.125 -0.298
H 1.587 -2.944 -0.987
H -2.673 -1.860 -2.186
H -4.528 0.470 2.221
H 5.571 2.963 -0.814
C -0.251 -1.211 2.189
Cl 1.651 3.220 -2.519
H -2.311 0.022 3.233
C 0.675 0.516 0.925
C 1.153 0.795 -1.423
H 2.094 -0.462 -0.125
N -3.471 -1.832 -1.563
C -2.548 -0.353 2.247
H -0.164 -1.975 2.959
C 1.487 1.749 1.297
O -4.522 -1.131 -2.203
C -1.591 -1.071 1.537
N 0.767 -0.477 1.984
SMILES: COC(=O)c1c(/C=N\[C@H]2CC[C@@](Cl)(SC)CN2)cccc1NO

31
C10H13N3O4S
N 2.389 0.868 -1.673
C -2.579 3.501 -0.685
H 1.421 -2.952 -1.678
H 1.636 -2.865 1.405
C 2.197 -0.434 -1.568
H 2.875 -1.050 -2.143
C 1.890 -3.097 0.376
N 1.606 1.702 -0.979
H 4.252 -4.808 0.876
C -3.019 -0.541 1.258
O 3.539 -4.274 1.232
H -2.830 -0.297 2.300
C -0.752 -0.673 0.749
O -0.611 -1.529 1.588
H -3.160 -1.614 1.160
C 0.362 -0.165 -0.103
C -0.017 3.442 0.207
C 1.189 -1.027 -0.788
H -2.645 2.457 -0.388
H -2.848 4.150 0.146
N 2.882 -3.836 0.076
O -1.919 -0.105 0.446
C 1.068 -2.528 -0.739
H -3.882 -0.003 0.886
O -0.096 2.048 0.521
H 1.014 3.751 0.065
H -3.259 3.682 -1.514
C 0.644 1.210 -0.225
H 0.026 -2.815 -0.598
H -0.457 3.933 1.070
S -0.917 3.870 -1.279
SMILES: COC(=O)c1c(C/C=N/O)cnnc1OCSC

26
C11H11NO3
H -1.230 1.889 -3.449
H -2.511 -2.323 0.352
C -0.189 -1.940 1.360
C -0.384 2.311 -2.914
O 0.153 1.350 -1.997
H -0.779 -2.751 1.767
C 1.138 -1.814 1.732
C -0.076 -0.007 -0.103
H -0.706 3.200 -2.380
C -2.284 -1.272 0.171
C -0.700 0.954 -1.048
C 3.315 0.796 0.523
N -3.202 -0.463 0.969
H 0.427 2.542 -3.594
H -3.057 0.510 0.731
C 3.230 -0.287 1.323
H 4.118 1.475 0.302
H -2.498 -1.073 -0.877
C 1.262 0.099 0.278
O -1.845 1.339 -0.984
C -0.815 -1.055 0.466
C 1.880 -0.767 1.185
H 1.586 -2.509 2.428
H 4.017 -0.694 1.932
O 2.138 1.059 -0.126
H -2.988 -0.570 1.952
SMILES: COC(=O)c1c(CN)ccc2ccoc12

39
C17H19NO2
C -0.539 1.879 -2.940
O 1.778 0.143 2.012
C -1.324 0.066 0.408
H -2.758 -2.763 -0.813
C -2.094 -2.142 -0.229
H 2.420 -1.950 1.388
H -2.259 1.766 -0.437
C 0.577 0.287 2.045
H -0.294 3.211 -0.611
C 0.882 2.059 3.532
C 0.577 0.182 -4.234
H 1.539 2.593 2.849
H 0.745 -0.319 -5.177
H 1.485 1.463 4.211
H 0.317 -3.582 2.570
C -0.393 -0.538 1.270
H -0.862 1.560 -5.035
C -1.177 -2.721 0.635
H -2.857 -0.306 -1.032
C 1.053 0.428 -1.883
C -0.142 2.140 -0.469
C 0.721 -2.617 2.261
H 1.591 0.111 -0.998
H -1.129 -3.798 0.735
H 1.974 -1.036 -3.151
C 1.268 -0.219 -3.096
N 2.017 -2.848 1.626
C -0.327 1.236 -4.154
C -2.156 -0.760 -0.344
H -1.566 2.066 1.151
H 0.897 -2.043 3.170
H 1.884 -3.352 0.758
H -1.242 2.702 -2.883
H 0.252 2.750 4.080
C 0.146 1.483 -1.791
C -1.399 1.558 0.202
O -0.020 1.219 2.800
C -0.304 -1.934 1.384
H 0.721 2.026 0.188
SMILES: COC(=O)c1c(CN)cccc1CCc1ccccc1